Calculated bond dissociation enthalpies of C=Cc1ncc[nH]1 (gas phase, 298.15 K, ±0.4 kcal/mol)

| bond | radicals formed | bond dissociation enthalpy (kcal/mol) |
| --- | --- | --- |
| C-C | vinyl radical, [CH]=C + [c]1ncc[nH]1 | 122.5 |
| C-H | C=Cc1nc[c][nH]1 + hydrogen atom, [H] | 120.1 |
| C-H | C=Cc1n[c]c[nH]1 + hydrogen atom, [H] | 117.5 |
| C-H | [CH]=Cc1ncc[nH]1 + hydrogen atom, [H] | 110.7 |
| C-H | C=[C]c1ncc[nH]1 + hydrogen atom, [H] | 106.7 |
| N-H | C=CC1=NC=C[N]1 + hydrogen atom, [H] | 89.3 |